Effects of one substituent (computed, gas phase, 298.15 K, machine-learned potential, ±1.9 kJ/mol)

Bond dissociation enthalpy

| substituent | molecule | product | bond dissociation enthalpy (kJ/mol) |
| --- | --- | --- | --- |
| cyanomethyl | N#CCCC(=O)SCC(=O)O | N#CCCC(=O)S[CH]C(=O)O + [H] | 372.9 |
| trifluoromethyl | O=C(O)CSC(=O)CC(F)(F)F | O=C(O)[CH]SC(=O)CC(F)(F)F + [H] | 374.4 |
| methoxy | COCC(=O)SCC(=O)O | COCC(=O)S[CH]C(=O)O + [H] | 374.5 |
| tert-butyl | CC(C)(C)CC(=O)SCC(=O)O | CC(C)(C)CC(=O)S[CH]C(=O)O + [H] | 373.0 |
| 4-fluorophenyl | O=C(O)CSC(=O)Cc1ccc(F)cc1 | O=C(O)[CH]SC(=O)Cc1ccc(F)cc1 + [H] | 370.1 |
| H | CC(=O)SCC(=O)O | CC(=O)S[CH]C(=O)O + [H] | 370.4 |
| acetoxy | CC(=O)OCC(=O)SCC(=O)O | CC(=O)OCC(=O)S[CH]C(=O)O + [H] | 372.9 |
| 4-pyridyl | O=C(O)CSC(=O)Cc1ccncc1 | O=C(O)[CH]SC(=O)Cc1ccncc1 + [H] | 388.5 |

Proton affinity

| substituent | molecule | product | proton affinity (kJ/mol) |
| --- | --- | --- | --- |
| H | O=C(O)NS | OC(=[OH+])NS | 809.4 |
| tert-butyl | CC(C)(C)N(S)C(=O)O | CC(C)(C)N(S)C(O)=[OH+] | 875.8 |
| hydroxy | O=C(O)N(O)S | OC(=[OH+])N(O)S | 826.0 |
| acetyl | CC(=O)N(S)C(=O)O | CC(=O)N(S)C(O)=[OH+] | 840.3 |
| 4-nitrophenyl | O=C(O)N(S)c1ccc([N+](=O)[O-])cc1 | O=[N+]([O-])c1ccc(N(S)C(O)=[OH+])cc1 | 831.1 |
| propargyl | C#CCN(S)C(=O)O | C#CCN(S)C(O)=[OH+] | 847.6 |